Calculated geometry (isolated molecules, Å, at the energy minimum)

CCc1cc(C#N)ccn1, C8H8N2:

18
C8H8N2
C 0.642 0.022 -2.652
C -0.537 0.474 -1.794
C -0.217 0.370 -0.331
C -0.786 -0.618 0.470
C -0.427 -0.682 1.813
C -0.994 -1.688 2.667
N -1.450 -2.499 3.355
C 0.486 0.239 2.317
C 0.996 1.185 1.438
N 0.664 1.258 0.149
H 0.417 0.139 -3.711
H 1.524 0.616 -2.418
H 0.878 -1.026 -2.468
H -0.772 1.515 -2.016
H -1.420 -0.124 -2.018
H -1.494 -1.322 0.057
H 0.784 0.220 3.354
H 1.707 1.922 1.788

Rotational constants (GHz): 2.783, 0.847, 0.684

CCc1cc(C(=O)OC)ccn1, C9H11NO2:

23
C9H11NO2
C -1.395 3.472 -0.505
C -1.404 2.233 -1.396
C -1.151 0.988 -0.596
C 0.082 0.342 -0.625
C 0.275 -0.786 0.162
C 1.600 -1.466 0.112
O 2.531 -1.082 -0.551
O 1.642 -2.557 0.888
C 2.900 -3.242 0.871
C -0.771 -1.236 0.959
C -1.964 -0.525 0.922
N -2.163 0.559 0.171
H -1.613 4.370 -1.082
H -2.144 3.373 0.279
H -0.422 3.598 -0.031
H -2.376 2.135 -1.880
H -0.649 2.323 -2.177
H 0.888 0.701 -1.249
H 2.782 -4.081 1.547
H 3.693 -2.581 1.211
H 3.128 -3.585 -0.134
H -0.663 -2.108 1.584
H -2.806 -0.845 1.523

Rotational constants (GHz): 2.214, 0.496, 0.421

CCc1cc(C(C)(C)C)ccn1, C11H17N:

29
C11H17N
C -2.993 2.726 0.262
C -2.046 2.123 1.297
C -0.771 1.648 0.660
C -0.498 0.294 0.499
C 0.677 -0.127 -0.127
C 0.962 -1.611 -0.308
C 2.302 -1.856 -0.996
C 0.987 -2.295 1.064
C -0.147 -2.230 -1.166
C 1.535 0.876 -0.566
C 1.185 2.208 -0.367
N 0.063 2.606 0.228
H -3.277 1.980 -0.481
H -2.502 3.549 -0.254
H -3.900 3.102 0.733
H -2.529 1.292 1.812
H -1.795 2.877 2.043
H -1.215 -0.427 0.870
H 3.131 -1.447 -0.417
H 2.326 -1.417 -1.993
H 2.464 -2.929 -1.099
H 1.768 -1.869 1.693
H 1.185 -3.361 0.944
H 0.036 -2.185 1.583
H -0.196 -1.743 -2.140
H -1.121 -2.133 -0.690
H 0.051 -3.292 -1.321
H 2.469 0.647 -1.057
H 1.848 2.995 -0.704

Rotational constants (GHz): 1.714, 0.570, 0.489

CCc1cc(C(N)=O)ccn1, C8H10N2O:

21
C8H10N2O
C 0.507 -3.168 0.868
C 1.394 -2.001 0.440
C 0.582 -0.884 -0.148
C 0.378 0.310 0.539
C -0.396 1.308 -0.039
C -0.586 2.585 0.724
N -0.971 3.665 -0.013
O -0.424 2.640 1.927
C -0.962 1.066 -1.286
C -0.713 -0.159 -1.893
N 0.042 -1.115 -1.353
H -0.076 -3.523 0.021
H -0.184 -2.861 1.653
H 1.108 -3.993 1.245
H 1.965 -1.628 1.290
H 2.102 -2.341 -0.316
H 0.811 0.477 1.515
H -0.841 3.674 -1.006
H -0.987 4.548 0.466
H -1.607 1.784 -1.773
H -1.142 -0.383 -2.861

Rotational constants (GHz): 2.263, 0.682, 0.548

CCc1cc(C2CC2)ccn1, C10H13N:

24
C10H13N
C 3.395 -0.421 1.568
C 1.993 -0.820 2.021
C 0.936 -0.073 1.259
C 0.167 -0.700 0.280
C -0.787 0.020 -0.434
C -1.606 -0.650 -1.467
C -2.003 0.091 -2.721
C -3.039 -0.233 -1.693
C -0.922 1.372 -0.119
C -0.113 1.915 0.867
N 0.802 1.225 1.553
H 3.532 0.652 1.683
H 3.549 -0.673 0.519
H 4.154 -0.933 2.157
H 1.874 -0.592 3.080
H 1.847 -1.893 1.893
H 0.312 -1.754 0.080
H -1.396 -1.704 -1.587
H -1.673 1.115 -2.805
H -2.008 -0.467 -3.645
H -3.413 0.573 -1.079
H -3.753 -1.011 -1.914
H -1.642 2.001 -0.624
H -0.207 2.962 1.127

Rotational constants (GHz): 2.676, 0.611, 0.540

CCc1cc(C=O)ccn1, C8H9NO:

19
C8H9NO
C 0.491 1.441 2.453
C 1.103 1.410 1.055
C 0.248 0.629 0.100
C 0.629 -0.627 -0.362
C -0.222 -1.316 -1.220
C 0.140 -2.658 -1.738
O 1.172 -3.227 -1.472
C -1.424 -0.728 -1.589
C -1.721 0.531 -1.078
N -0.916 1.199 -0.255
H -0.510 1.867 2.413
H 1.096 2.044 3.128
H 0.418 0.436 2.867
H 1.197 2.428 0.676
H 2.101 0.974 1.089
H 1.569 -1.072 -0.068
H -0.611 -3.123 -2.401
H -2.112 -1.232 -2.256
H -2.647 1.025 -1.342

Rotational constants (GHz): 2.377, 0.906, 0.690